Calculated enthalpies of homolysis of O=[N+]([O-])OCCO (isolated molecules, 298.15 K, ±1.8 kJ/mol)

bond: radicals formed; enthalpy of homolysis (kJ/mol)
O-H: [O]CCO[N+](=O)[O-] + [H]; 449.0
C-H: O=[N+]([O-])O[CH]CO + [H]; 416.6
C-O: [CH2]CO[N+](=O)[O-] + [OH]; 397.4
C-H: O=[N+]([O-])OC[CH]O + [H]; 390.0
C-C: [CH2]O[N+](=O)[O-] + [CH2]O; 365.7
C-O: [O][N+](=O)[O-] + [CH2]CO; 349.3
N-O: O=[N+][O-] + [O]CCO; 170.7